**Computed geometry and vibrations (gas phase, Å, at the energy minimum)**

CC[P@@](C)[C@@]1(C#CC(N)=O)[C@H](Br)[C@@H]1C(=O)OC, C11H15BrNO3P

Harmonic vibrations (cm^-1): 25, 31, 36, 39, 55, 57, 97, 112, 115, 137, 146, 163, 165, 173, 187, 206, 221, 228, 265, 279, 313, 325, 349, 369, 381, 429, 486, 557, 587, 612, 614, 648, 677, 722, 754, 755, 755, 788, 839, 859, 887, 900, 915, 955, 998, 1022, 1032, 1054, 1069, 1109, 1118, 1153, 1186, 1206, 1232, 1270, 1281, 1289, 1308, 1326, 1376, 1418, 1422, 1464, 1470, 1475, 1481, 1497, 1507, 1508, 1513, 1624, 1752, 1786, 2295, 3031, 3032, 3036, 3068, 3081, 3112, 3118, 3124, 3126, 3151, 3183, 3185, 3195, 3572, 3726
Zero-point energy: 154.7 kcal/mol
Entropy at 298.15 K (vibrations below 60 cm^-1 counted as 60): 633.4 J/(mol K)
Rotational constants (GHz): 0.308, 0.268, 0.245

32
CC[P@@](C)[C@@]1(C#CC(N)=O)[C@H](Br)[C@@H]1C(=O)OC
Br 0.35 3.06 -0.38
C -1.92 -0.05 -0.49
P 0.78 -0.62 2.22
H -0.85 1.94 2.53
O 0.51 0.60 -2.43
H 2.58 -0.07 0.04
N -2.73 0.29 -2.64
C 0.45 0.26 0.63
H -3.44 0.29 -3.35
H -1.64 1.60 4.06
C 2.47 -0.56 -3.74
H -1.62 -0.45 2.58
C -0.73 -0.14 3.14
C -0.78 1.35 3.45
H -0.67 -2.35 1.25
H 0.12 1.67 3.98
C 1.47 0.24 -1.79
H 1.61 -1.18 -3.99
O 2.54 -0.37 -2.32
H -1.79 0.57 -2.84
C 1.17 1.56 0.45
O -4.17 -0.50 -1.06
C -3.07 -0.12 -1.39
C 0.32 -2.32 1.71
H 1.81 1.88 1.26
C -0.84 0.10 0.03
H 2.37 0.40 -4.24
C 1.66 0.37 -0.32
H -0.72 -0.72 4.07
H 1.06 -2.71 1.01
H 0.32 -2.96 2.60
H 3.39 -1.05 -4.02

CC[P@@](C)[C@]1(C(N)=O)CC[C@@](F)(P(C)C)NC1, C11H23FN2OP2

Harmonic vibrations (cm^-1): 44, 47, 57, 82, 95, 117, 140, 148, 153, 166, 178, 179, 193, 207, 217, 224, 237, 261, 264, 279, 288, 298, 328, 370, 386, 395, 417, 439, 460, 515, 538, 551, 571, 639, 668, 696, 699, 710, 730, 735, 744, 759, 834, 846, 875, 879, 896, 910, 921, 930, 969, 977, 997, 1002, 1013, 1034, 1066, 1071, 1082, 1105, 1156, 1178, 1196, 1228, 1278, 1283, 1304, 1312, 1314, 1321, 1329, 1354, 1377, 1381, 1392, 1418, 1459, 1462, 1472, 1472, 1474, 1481, 1482, 1484, 1485, 1488, 1507, 1510, 1514, 1622, 1729, 3031, 3034, 3035, 3036, 3040, 3041, 3045, 3068, 3073, 3085, 3097, 3111, 3118, 3123, 3130, 3131, 3131, 3136, 3141, 3145, 3532, 3607, 3749
Zero-point energy: 212.6 kcal/mol
Entropy at 298.15 K (vibrations below 60 cm^-1 counted as 60): 617.6 J/(mol K)
Rotational constants (GHz): 0.856, 0.211, 0.208

40
CC[P@@](C)[C@]1(C(N)=O)CC[C@@](F)(P(C)C)NC1
H -0.95 2.88 3.58
C -0.66 2.56 2.58
H -1.40 2.98 1.89
N 1.66 1.95 0.32
H 2.30 1.41 2.98
H -0.93 -1.45 -5.46
C -0.99 0.93 -0.24
H 0.42 -1.74 1.40
N 0.11 -1.72 -0.64
H -1.33 0.83 -2.37
P 0.14 -1.69 -3.32
H 0.37 0.80 -1.91
C -0.23 -1.23 0.69
C 1.38 0.66 0.67
H -0.89 0.09 -4.63
C -0.62 0.44 -1.64
F -1.94 -1.49 -1.59
H -2.02 0.64 -0.01
C -0.60 -1.08 -1.71
C -1.07 -0.97 -4.49
H 0.11 0.02 4.63
H -0.22 -3.90 -4.21
H 0.95 2.59 0.04
H 0.98 -0.73 3.31
H 0.02 -3.95 -2.46
P -0.77 0.72 2.53
H -2.10 -1.14 -4.16
H 2.63 2.18 0.16
H -1.55 -3.45 -3.12
O 2.27 -0.14 0.88
H -1.26 -1.50 0.90
C -0.47 -3.42 -3.27
H 1.43 2.13 4.34
C 0.60 0.23 3.68
H 0.32 2.96 2.35
H -0.97 2.02 -0.21
H 1.11 -1.66 -0.80
C 1.77 1.19 3.90
H 2.48 0.75 4.59
C -0.09 0.30 0.83

CC[P@@](C)[C@]12CCC[C@@H](S(C)(=O)=O)[C@@H]1C[C@H](O)N2, C12H24NO3PS

Harmonic vibrations (cm^-1): 35, 47, 58, 96, 112, 126, 140, 147, 171, 194, 205, 212, 226, 236, 242, 252, 259, 270, 288, 318, 321, 335, 353, 398, 420, 436, 465, 475, 498, 506, 542, 581, 618, 648, 675, 726, 754, 758, 771, 806, 855, 875, 887, 889, 891, 900, 924, 966, 972, 987, 994, 1000, 1028, 1036, 1048, 1081, 1087, 1112, 1124, 1127, 1149, 1170, 1173, 1189, 1207, 1233, 1265, 1272, 1279, 1289, 1291, 1308, 1314, 1318, 1344, 1349, 1357, 1361, 1364, 1381, 1395, 1409, 1412, 1426, 1461, 1464, 1467, 1475, 1486, 1487, 1491, 1495, 1506, 1506, 1508, 1513, 3008, 3022, 3024, 3036, 3036, 3041, 3045, 3051, 3058, 3062, 3068, 3089, 3103, 3105, 3105, 3110, 3113, 3122, 3128, 3162, 3164, 3180, 3570, 3856
Zero-point energy: 227.1 kcal/mol
Entropy at 298.15 K (vibrations below 60 cm^-1 counted as 60): 596.8 J/(mol K)
Rotational constants (GHz): 0.513, 0.263, 0.252

42
CC[P@@](C)[C@]12CCC[C@@H](S(C)(=O)=O)[C@@H]1C[C@H](O)N2
H -2.85 1.80 2.43
C -0.33 -1.67 1.68
H 3.06 -0.91 1.31
H 4.64 -0.86 -0.36
C -1.96 -0.96 -1.57
H -2.78 0.04 2.49
H 1.56 0.63 0.04
O 2.74 -1.87 -2.10
O 2.28 0.53 -2.56
S 2.68 -0.51 -1.64
H -1.88 1.86 -0.82
C -1.39 3.56 0.42
H -0.40 -2.71 1.34
H 1.12 -0.38 2.61
H -0.50 0.54 -2.03
H -3.34 0.86 1.01
C 1.11 -1.34 2.10
H -3.69 -0.27 -2.16
H 2.29 -2.29 0.55
H -1.43 4.29 -0.39
H -0.62 3.88 1.13
N -1.97 -1.32 -0.15
H -0.14 -1.01 -2.77
C -0.52 -0.54 -1.87
C 1.60 -0.43 -0.23
H 0.36 -2.06 -0.70
C 0.23 -0.97 -0.62
P -0.89 0.97 1.25
O -2.85 0.11 -1.89
C -0.79 -0.78 0.52
H -2.27 -1.83 -2.15
C -1.09 2.17 -0.14
H -2.85 -1.10 0.30
H -2.34 3.59 0.94
H 4.91 -0.00 -1.90
C -2.63 0.91 1.84
H -0.15 2.20 -0.69
C 2.11 -1.29 0.94
H 1.45 -2.08 2.82
C 4.28 -0.08 -1.02
H 4.22 0.88 -0.52
H -0.99 -1.57 2.54

CC[P@@](C)[C@@H]1[C@@H](C=O)CCC[C@@]1(CCc1nnn[nH]1)NO, C13H24N5O2P

Harmonic vibrations (cm^-1): 21, 41, 44, 56, 73, 90, 102, 107, 113, 128, 160, 173, 200, 218, 221, 252, 258, 272, 278, 295, 306, 311, 320, 334, 355, 357, 361, 389, 428, 456, 549, 567, 588, 647, 669, 680, 714, 719, 730, 735, 759, 770, 786, 801, 838, 861, 890, 890, 896, 913, 927, 972, 982, 1001, 1003, 1009, 1027, 1030, 1051, 1055, 1062, 1067, 1073, 1081, 1108, 1118, 1127, 1146, 1174, 1189, 1202, 1236, 1264, 1272, 1276, 1292, 1295, 1303, 1313, 1322, 1325, 1350, 1357, 1360, 1373, 1382, 1395, 1399, 1403, 1415, 1417, 1468, 1469, 1476, 1480, 1484, 1486, 1495, 1496, 1502, 1507, 1510, 1513, 1594, 1777, 2892, 2967, 3014, 3024, 3025, 3034, 3039, 3042, 3045, 3051, 3058, 3085, 3089, 3097, 3104, 3107, 3114, 3115, 3119, 3126, 3133, 3463, 3664, 3826
Zero-point energy: 239.3 kcal/mol
Entropy at 298.15 K (vibrations below 60 cm^-1 counted as 60): 644.9 J/(mol K)
Rotational constants (GHz): 0.413, 0.199, 0.151

45
CC[P@@](C)[C@@H]1[C@@H](C=O)CCC[C@@]1(CCc1nnn[nH]1)NO
C -2.98 -2.48 -0.92
H 0.60 -1.61 0.47
H 3.11 0.14 -0.19
N 0.77 -2.46 3.91
O 0.77 4.25 -1.08
H -0.61 3.43 0.13
N -0.77 -3.86 3.63
C 0.09 -0.62 2.33
C -2.16 -1.33 -0.32
C -0.27 0.81 -0.56
P -0.90 -0.69 -1.50
C 2.21 0.32 -0.77
C -0.08 -1.93 3.02
N 1.28 1.69 1.03
C -0.05 2.02 -1.49
H -2.82 -0.52 -0.01
H 0.87 0.99 -3.13
H 0.55 0.09 3.02
N 0.32 -3.68 4.28
H 1.23 2.71 -3.07
H -0.98 2.17 -2.05
H -1.66 -1.71 0.57
H -1.50 0.61 -3.49
H 1.62 -2.10 4.29
C -2.05 0.09 -2.71
H 2.69 2.39 -1.14
C 0.96 -0.77 1.08
C 0.07 3.33 -0.73
H -2.33 -3.27 -1.29
H -2.62 -0.71 -3.18
H -2.75 0.78 -2.23
H 1.97 -1.03 1.39
C 1.04 0.49 0.21
H 2.99 2.19 1.67
H -1.05 1.08 0.17
H 2.01 -0.59 -1.35
C 1.11 1.82 -2.46
H 0.51 1.79 1.67
H -3.63 -2.91 -0.16
C 2.39 1.51 -1.70
H -3.61 -2.14 -1.74
H -0.91 -0.26 2.08
O 2.40 1.46 1.90
N -1.06 -2.79 2.83
H 3.19 1.29 -2.41

CC[P@@](C)[C@@H]1[C@H](C=O)CCC[C@@]1(CCc1nnn[nH]1)NO, C13H24N5O2P

Harmonic vibrations (cm^-1): 27, 31, 52, 57, 74, 90, 93, 122, 131, 143, 156, 181, 198, 202, 223, 228, 261, 269, 278, 293, 306, 316, 329, 336, 345, 352, 365, 390, 441, 506, 525, 571, 575, 595, 664, 666, 674, 698, 720, 728, 736, 752, 760, 820, 860, 878, 885, 903, 915, 918, 930, 961, 979, 990, 1000, 1002, 1022, 1035, 1053, 1057, 1066, 1073, 1074, 1086, 1106, 1115, 1131, 1166, 1170, 1186, 1228, 1245, 1258, 1274, 1283, 1289, 1294, 1305, 1316, 1329, 1335, 1341, 1351, 1352, 1378, 1388, 1389, 1402, 1407, 1416, 1430, 1456, 1469, 1476, 1478, 1484, 1489, 1490, 1493, 1495, 1505, 1506, 1512, 1592, 1772, 2912, 2988, 3000, 3024, 3030, 3038, 3041, 3044, 3052, 3060, 3069, 3077, 3083, 3087, 3105, 3113, 3114, 3118, 3120, 3132, 3142, 3478, 3647, 3832
Zero-point energy: 239.3 kcal/mol
Entropy at 298.15 K (vibrations below 60 cm^-1 counted as 60): 642.7 J/(mol K)
Rotational constants (GHz): 0.395, 0.229, 0.190

45
CC[P@@](C)[C@@H]1[C@H](C=O)CCC[C@@]1(CCc1nnn[nH]1)NO
H -0.94 -2.92 2.56
H -1.78 0.91 1.68
H -1.04 2.56 -3.53
C -0.00 -4.27 0.02
C -0.53 -1.92 2.41
H -0.89 -4.30 -0.61
P -0.60 -1.61 0.60
H -0.30 -4.58 1.03
H -1.19 -1.22 2.94
C 0.36 -0.03 0.23
C 0.62 -2.88 0.03
H 0.74 1.81 -1.49
C -0.10 2.17 2.19
H -0.57 2.52 3.12
C 1.45 0.45 1.22
N 0.71 1.98 -4.42
C 2.48 -0.62 1.46
C 0.89 1.06 2.50
C -0.59 1.15 -0.08
H 2.97 -1.00 0.55
O 2.80 -1.04 2.55
N 1.38 0.89 -4.32
H 0.42 3.02 1.76
H 1.51 -2.87 0.65
N 0.28 2.19 -0.67
N 0.73 -0.01 -3.54
N -0.42 1.79 -3.72
C -0.39 0.57 -3.16
H 0.42 0.29 3.11
C -1.18 1.70 1.22
H -2.25 1.72 -1.29
H -1.87 2.52 0.98
C -1.43 -0.02 -2.28
O -0.53 3.26 -1.19
H -0.15 4.03 -0.76
H 0.86 -0.30 -0.71
H 2.00 1.23 0.69
H -1.09 -1.02 -2.02
H -2.35 -0.15 -2.85
H 0.92 -2.60 -0.98
H -2.49 0.21 -0.45
H 1.72 1.45 3.10
H 0.47 -1.88 2.84
H 0.71 -5.01 -0.35
C -1.76 0.79 -1.02

CC[P@@](C)[C@@H]1[C@H](C=O)CCC[C@]1(CCc1nnn[nH]1)NO, C13H24N5O2P

Harmonic vibrations (cm^-1): 27, 39, 45, 68, 74, 90, 110, 118, 128, 144, 152, 188, 192, 206, 211, 236, 241, 259, 277, 278, 307, 310, 342, 358, 374, 386, 406, 452, 485, 498, 569, 571, 580, 620, 638, 665, 671, 690, 720, 729, 736, 754, 763, 843, 857, 864, 882, 895, 912, 925, 938, 954, 983, 998, 1000, 1006, 1034, 1041, 1060, 1061, 1066, 1072, 1077, 1079, 1102, 1116, 1126, 1148, 1176, 1198, 1223, 1246, 1263, 1276, 1280, 1288, 1290, 1299, 1315, 1320, 1327, 1336, 1346, 1376, 1382, 1391, 1393, 1408, 1414, 1418, 1437, 1458, 1474, 1484, 1485, 1486, 1488, 1496, 1506, 1507, 1511, 1513, 1538, 1593, 1774, 2899, 2967, 3021, 3028, 3034, 3036, 3037, 3044, 3048, 3067, 3069, 3078, 3080, 3089, 3093, 3101, 3112, 3118, 3120, 3123, 3143, 3453, 3635, 3672
Zero-point energy: 239.5 kcal/mol
Entropy at 298.15 K (vibrations below 60 cm^-1 counted as 60): 638.6 J/(mol K)
Rotational constants (GHz): 0.484, 0.189, 0.158

45
CC[P@@](C)[C@@H]1[C@H](C=O)CCC[C@]1(CCc1nnn[nH]1)NO
C 2.16 -1.15 -1.40
H 0.99 1.95 -1.37
H -3.13 -3.00 1.70
H 0.61 -3.52 -1.13
H -0.58 2.28 -0.69
H 2.18 0.86 1.43
H -0.68 -4.30 -0.23
C 2.74 -0.12 -0.42
O -1.76 1.06 1.13
N -0.15 4.22 3.63
N -1.00 3.75 1.67
H -3.06 -3.93 0.21
C 0.24 -1.50 -3.02
N -1.24 4.16 2.95
C -0.44 -3.43 -0.84
C -2.57 -1.82 -0.04
H 3.69 -0.48 -0.02
C 0.30 3.54 1.59
H -1.11 -0.01 -1.18
C -3.33 -2.96 0.63
H 1.62 -0.78 1.28
C 0.44 2.00 -0.44
H 0.99 -2.05 -3.62
N -0.39 0.79 1.47
C 1.77 0.14 0.72
H -1.06 -3.44 -1.74
H 2.09 2.86 0.69
C 0.40 0.62 0.24
O -0.93 -1.53 -3.33
H 2.08 -2.11 -0.88
C -0.20 -0.43 -0.75
H 1.78 3.77 3.10
H 0.98 0.28 -2.39
C 0.80 -0.68 -1.89
H 1.16 4.01 -0.25
H -1.84 2.01 1.34
H -2.87 -0.86 0.39
H -2.77 -1.79 -1.11
N 0.83 3.83 2.78
P -0.75 -1.95 0.22
C 1.07 3.13 0.39
H -0.44 -0.11 1.93
H 2.84 -1.29 -2.24
H -4.40 -2.84 0.49
H 2.96 0.80 -0.96